## Vibrations, calculated (isolated molecules, harmonic)

### COC(C#N)(CC=O)OC, C6H9NO3

Vibrational wavenumbers, cm⁻¹: 62, 80, 102, 117, 130, 149, 178, 204, 251, 304, 307, 401, 452, 483, 491, 598, 650, 727, 837, 943, 994, 1079, 1090, 1110, 1144, 1189, 1195, 1199, 1226, 1257, 1278, 1335, 1418, 1463, 1481, 1490, 1502, 1512, 1520, 1521, 1778, 2277, 2993, 3031, 3042, 3074, 3107, 3130, 3143, 3165, 3173
Zero-point energy: 391 kJ/mol
Entropy at 298.15 K (vibrations below 60 cm^-1 counted as 60): 439.6 J/(mol K)
Rotational constants (GHz): 1.832, 1.024, 0.906

### COC(C#N)(C[Si](C)(C)C)OC, C8H17NO2Si

Vibrational wavenumbers, cm⁻¹: 31, 71, 85, 101, 114, 140, 148, 153, 167, 172, 182, 188, 194, 202, 222, 237, 273, 291, 312, 395, 440, 514, 566, 622, 643, 682, 683, 697, 708, 719, 766, 788, 813, 869, 870, 884, 990, 1006, 1091, 1130, 1182, 1185, 1191, 1212, 1225, 1255, 1286, 1290, 1293, 1300, 1443, 1455, 1459, 1462, 1469, 1471, 1473, 1479, 1480, 1501, 1505, 1516, 1526, 2289, 3025, 3029, 3030, 3036, 3037, 3039, 3096, 3106, 3108, 3110, 3110, 3112, 3112, 3123, 3127, 3156, 3162
Zero-point energy: 632 kJ/mol
Entropy at 298.15 K (vibrations below 60 cm^-1 counted as 60): 540.2 J/(mol K)
Rotational constants (GHz): 1.127, 0.563, 0.520